# Bonds broken and formed, computed (isolated molecules, 298.15 K, bond dissociation enthalpies in kJ/mol, from a machine-learned potential, ±2 kJ/mol)

COS(=O)(=O)O + F (hydrogen fluoride) → CF (fluoromethane) + O=S(=O)(O)O: ΔH 20.2 kJ/mol
  broken: C-O in COS(=O)(=O)O 370.5, F-H in F (hydrogen fluoride) 570.3
  formed: C-F in CF (fluoromethane) 461.5, O-H in O=S(=O)(O)O 459.1

c1nc2c(o1)CCC2 + ClCl (chlorine) → ClC1CCc2ncoc21 + Cl (hydrogen chloride): ΔH -124.2 kJ/mol
  broken: C-H in c1nc2c(o1)CCC2 355.5, Cl-Cl in ClCl (chlorine) 242.0
  formed: C-Cl in ClC1CCc2ncoc21 290.6, H-Cl in Cl (hydrogen chloride) 431.1

COC(=O)c1cscc1N(C)C + O (water) → CN(C)c1cscc1O + COC=O (methyl formate): ΔH 62.1 kJ/mol
  broken: C-C in COC(=O)c1cscc1N(C)C 447.7, O-H in O (water) 496.4
  formed: C-O in CN(C)c1cscc1O 466.1, C-H in COC=O (methyl formate) 415.9

COc1csc(Br)n1 + CCl (chloromethane) → COC (dimethyl ether) + Clc1csc(Br)n1: ΔH 35.7 kJ/mol
  broken: O-C in COc1csc(Br)n1 439.5, C-Cl in CCl (chloromethane) 349.7
  formed: O-C in COC (dimethyl ether) 349.5, C-Cl in Clc1csc(Br)n1 404.0